Reaction enthalpies from bond strengths, calculated (gas phase, 298.15 K, bond dissociation enthalpies in kJ/mol, ±2 kJ/mol)

COc1ccc(CCBr)cc1 + hydrogen fluoride, F -> COc1ccc(CF)cc1 + bromomethane, CBr; broken C-C in COc1ccc(CCBr)cc1 325.2, F-H in hydrogen fluoride, F 570.3; formed C-F in COc1ccc(CF)cc1 412.7, C-H in bromomethane, CBr 420.9; ΔH 895.5 - 833.6 = 61.9 kJ/mol

CP(C)CCBr + chloromethane, CCl -> methane, C + CP(C)CC(Cl)Br; broken H-C in CP(C)CCBr 407.0, C-Cl in chloromethane, CCl 349.7; formed H-C in methane, C 438.0, C-Cl in CP(C)CC(Cl)Br 328.6; ΔH 756.7 - 766.6 = -9.9 kJ/mol

CS(=O)(=O)CC(Br)C(F)F + chloromethane, CCl -> CCS(C)(=O)=O + FC(F)C(Cl)Br; broken C-C in CS(=O)(=O)CC(Br)C(F)F 381.3, C-Cl in chloromethane, CCl 349.7; formed C-C in CCS(C)(=O)=O 390.5, C-Cl in FC(F)C(Cl)Br 328.8; ΔH 731.0 - 719.3 = 11.7 kJ/mol

CS(=O)C(Br)CC1CCC1 + hydrogen bromide, Br -> bromocyclobutane, BrC1CCC1 + CC(Br)S(C)=O; broken C-C in CS(=O)C(Br)CC1CCC1 379.8, Br-H in hydrogen bromide, Br 364.7; formed C-Br in bromocyclobutane, BrC1CCC1 305.6, C-H in CC(Br)S(C)=O 423.9; ΔH 744.5 - 729.5 = 15.0 kJ/mol